Calculated bond dissociation enthalpies of O=P(O)(O)OC(Br)CO (isolated molecules, 298.15 K, some bonds left out, machine-learned potential, ±0.02 eV)

bond: radicals formed, bond dissociation enthalpy (eV)
C-Br: O=P(O)(O)O[CH]CO + [Br] (bromine atom), 2.977
C-C: O=P(O)(O)O[CH]Br + [CH2]O, 3.988
C-O: [CH2]C(Br)OP(=O)(O)O + [OH] (hydroxyl radical), 4.075
C-O: [O]P(=O)(O)O + OC[CH]Br, 4.118
C-H: O=P(O)(O)O[C](Br)CO + [H] (hydrogen atom), 4.251
O-H: [O]CC(Br)OP(=O)(O)O + [H] (hydrogen atom), 4.698
O-P: O=[P](O)O + [O]C(Br)CO, 4.809
O-H: [O]P(=O)(O)OC(Br)CO + [H] (hydrogen atom), 5.157
O-P: O=[P](O)OC(Br)CO + [OH] (hydroxyl radical), 5.472